## Calculated conformers (isolated molecules, atoms numbered as in the SMILES, hydrogens last, from a machine-learned potential, ±0.4 kJ/mol)

### O[C@@H]([C@@H]1CCOC1)[C@@H]1CC[C@H]2CCCCC[C@H]2C1

conformer,shape,energy above the lowest (kJ/mol)
1,H19-O1-C2-C3 47°; O1-C2-C3-C4 39°; O1-C2-C8-C9 58°; C2 on C8 equatorial; C12 on C11 equatorial; C16 on C17 axial; hydrogen bond O1-H···O6 2.14 Å,0.0
2,H19-O1-C2-C3 -74°; O1-C2-C3-C4 48°; O1-C2-C8-C9 -69°; C2 on C8 equatorial; C12 on C11 equatorial; C16 on C17 axial,3.4
3,H19-O1-C2-C3 60°; O1-C2-C3-C4 -59°; O1-C2-C8-C9 72°,3.7
4,H19-O1-C2-C3 -64°; O1-C2-C3-C4 -56°; O1-C2-C8-C9 -77°; C2 on C8 equatorial; C12 on C11 equatorial; C16 on C17 axial,5.3
5,H19-O1-C2-C3 -64°; O1-C2-C3-C4 -63°; O1-C2-C8-C9 58°; C2 on C8 equatorial; C12 on C11 equatorial; C16 on C17 axial,5.8

### CS[C@@]1(C)C[C@@]1(/N=C/c1ncn[nH]1)[C@@H](N)CCO

conformer,shape,energy above the lowest (kJ/mol)
1,C1-S2-C3-C4 51°; C5-C6-N7-C8 27°; N7-C8-C9-N10 -179°; C5-C6-C14-N15 148°; C6-C14-N15-H31 -72°,0.0
2,C1-S2-C3-C4 63°; C5-C6-N7-C8 28°; N7-C8-C9-N10 -177°; C5-C6-C14-N15 153°; C6-C14-N15-H31 61°,4.9
3,C1-S2-C3-C4 -75°; C5-C6-N7-C8 27°; N7-C8-C9-N10 179°; C5-C6-C14-N15 147°; C6-C14-N15-H31 -180°,7.4
4,C1-S2-C3-C4 -75°; C5-C6-N7-C8 -139°; N7-C8-C9-N10 178°; C5-C6-C14-N15 152°; C6-C14-N15-H31 -51°; hydrogen bond N15-H···O18 2.16 Å,10.9
5,C1-S2-C3-C4 68°; C5-C6-N7-C8 -137°; N7-C8-C9-N10 180°; C5-C6-C14-N15 -111°; C6-C14-N15-H31 -58°; hydrogen bond O18-H···N15 1.97 Å,18.8

### CS[C@@]1(C)C[C@@]1(/N=C\c1ncn[nH]1)[C@@H](N)CCO

conformer,shape,energy above the lowest (kJ/mol)
1,C1-S2-C3-C4 -75°; C5-C6-N7-C8 69°; N7-C8-C9-N10 -167°; C5-C6-C14-N15 -1°; C6-C14-N15-H31 66°; hydrogen bond N13-H···N15 1.93 Å; hydrogen bond N15-H···O18 2.20 Å,0.0
2,C1-S2-C3-C4 -75°; C5-C6-N7-C8 69°; N7-C8-C9-N10 -169°; C5-C6-C14-N15 -1°; C6-C14-N15-H31 -174°; hydrogen bond N13-H···N15 1.95 Å,9.8
3,C1-S2-C3-C4 -75°; C5-C6-N7-C8 -126°; N7-C8-C9-N10 148°; C5-C6-C14-N15 137°; C6-C14-N15-H31 -101°; hydrogen bond N13-H···N15 1.83 Å,10.7
4,C1-S2-C3-C4 -76°; C5-C6-N7-C8 69°; N7-C8-C9-N10 -169°; C5-C6-C14-N15 1°; C6-C14-N15-H31 -174°; hydrogen bond N13-H···N15 2.01 Å,12.0

### CS[C@@]1(C)C[C@@]1(/N=C\c1ncn[nH]1)[C@H](N)CCO

conformer,shape,energy above the lowest (kJ/mol)
1,C1-S2-C3-C4 63°; C5-C6-N7-C8 55°; N7-C8-C9-N10 -157°; C5-C6-C14-N15 -39°; C6-C14-N15-H31 77°; hydrogen bond N13-H···N15 1.81 Å,0.0
2,C1-S2-C3-C4 62°; C5-C6-N7-C8 54°; N7-C8-C9-N10 -155°; C5-C6-C14-N15 -42°; C6-C14-N15-H31 -165°; hydrogen bond N13-H···N15 1.82 Å,7.0
3,C1-S2-C3-C4 54°; C5-C6-N7-C8 -131°; N7-C8-C9-N10 150°; C5-C6-C14-N15 117°; C6-C14-N15-H31 171°; hydrogen bond N13-H···N15 1.75 Å; hydrogen bond N15-H···O18 2.25 Å,7.1
4,C1-S2-C3-C4 53°; C5-C6-N7-C8 -132°; N7-C8-C9-N10 153°; C5-C6-C14-N15 113°; C6-C14-N15-H31 166°; hydrogen bond N13-H···N15 1.76 Å,10.2
5,C1-S2-C3-C4 -84°; C5-C6-N7-C8 -143°; N7-C8-C9-N10 -3°; C5-C6-C14-N15 32°; C6-C14-N15-H31 -65°; hydrogen bond O18-H···N15 1.98 Å,25.3

### CS[C@@]1(C)C[C@]1(/N=C/c1ncn[nH]1)[C@@H](N)CCO

conformer,shape,energy above the lowest (kJ/mol)
1,C1-S2-C3-C4 -71°; C5-C6-N7-C8 -36°; N7-C8-C9-N10 176°; C5-C6-C14-N15 83°; C6-C14-N15-H31 60°; hydrogen bond O18-H···N15 2.01 Å,0.0
2,C1-S2-C3-C4 74°; C5-C6-N7-C8 -47°; N7-C8-C9-N10 -178°; C5-C6-C14-N15 72°; C6-C14-N15-H31 175°,16.6
3,C1-S2-C3-C4 76°; C5-C6-N7-C8 4°; N7-C8-C9-N10 0°; C5-C6-C14-N15 91°; C6-C14-N15-H31 -63°,19.3
4,C1-S2-C3-C4 -72°; C5-C6-N7-C8 -20°; N7-C8-C9-N10 176°; C5-C6-C14-N15 -30°; C6-C14-N15-H31 167°; hydrogen bond O18-H···N15 2.04 Å,22.6
5,C1-S2-C3-C4 50°; C5-C6-N7-C8 124°; N7-C8-C9-N10 -176°; C5-C6-C14-N15 82°; C6-C14-N15-H31 -62°,24.1

### O=C(Cc1ccc(F)cc1)OC(=O)CC(F)(F)F

conformer,shape,energy above the lowest (kJ/mol)
1,O1-C2-C3-C4 132°; C2-C3-C4-C5 111°; O1-C2-O11-C12 141°; C2-O11-C12-O13 -21°; O11-C12-C14-C15 -180°,0.0
2,O1-C2-C3-C4 -113°; C2-C3-C4-C5 -86°; O1-C2-O11-C12 8°; C2-O11-C12-O13 -135°; O11-C12-C14-C15 56°,4.0
3,O1-C2-C3-C4 11°; C2-C3-C4-C5 -87°; O1-C2-O11-C12 -14°; C2-O11-C12-O13 134°; O11-C12-C14-C15 -51°,5.5
4,O1-C2-C3-C4 -139°; C2-C3-C4-C5 63°; O1-C2-O11-C12 -137°; C2-O11-C12-O13 17°; O11-C12-C14-C15 5°,5.9
5,O1-C2-C3-C4 92°; C2-C3-C4-C5 97°; O1-C2-O11-C12 8°; C2-O11-C12-O13 -131°; O11-C12-C14-C15 51°,6.3